Bond dissociation enthalpies (computed, gas phase, 298.15 K, machine-learned potential, ±0.5 kcal/mol)

**CSCNCC(C)(C)C**

bond	radicals formed	bond dissociation enthalpy (kcal/mol)
C-S	C[S] + [CH2]NCC(C)(C)C	67.0
C-S	methyl radical, [CH3] + CC(C)(C)CNC[S]	73.3
C-N	[CH2]SC + CC(C)(C)C[NH]	75.7
C-C	[CH2]NCSC + tert-butyl radical, C[C](C)C	80.4
C-N	CSC[NH] + [CH2]C(C)(C)C	84.1
C-C	CSCNC[C](C)C + methyl radical, [CH3]	87.6
C-H	CS[CH]NCC(C)(C)C + hydrogen atom, [H]	89.2
C-H	CSCN[CH]C(C)(C)C + hydrogen atom, [H]	93.1
C-H	[CH2]SCNCC(C)(C)C + hydrogen atom, [H]	93.2
N-H	CSC[N]CC(C)(C)C + hydrogen atom, [H]	93.8
C-H	[CH2]C(C)(C)CNCSC + hydrogen atom, [H]	102.3

**CC(=O)c1ccn[nH]1**

bond	radicals formed	bond dissociation enthalpy (kcal/mol)
C-C	methyl radical, [CH3] + O=[C]c1ccn[nH]1	88.0
C-H	[CH2]C(=O)c1ccn[nH]1 + hydrogen atom, [H]	96.3
C-C	acetyl radical, C[C]=O + [c]1ccn[nH]1	107.1
N-H	CC(=O)C1=CC=N[N]1 + hydrogen atom, [H]	110.7
C-H	CC(=O)c1c[c]n[nH]1 + hydrogen atom, [H]	117.9
C-H	CC(=O)c1[c]cn[nH]1 + hydrogen atom, [H]	120.5

**CSc1coc(C)n1**

bond	radicals formed	bond dissociation enthalpy (kcal/mol)
C-S	methyl radical, [CH3] + Cc1nc([S])co1	65.8
C-H	[CH2]c1nc(SC)co1 + hydrogen atom, [H]	90.0
C-S	C[S] + Cc1n[c]co1	92.5
C-H	[CH2]Sc1coc(C)n1 + hydrogen atom, [H]	95.3
C-C	CSc1co[c]n1 + methyl radical, [CH3]	113.2
C-H	CSc1[c]oc(C)n1 + hydrogen atom, [H]	122.1

**N#CCC1C=C1CCO**

bond	radicals formed	bond dissociation enthalpy (kcal/mol)
C-C	[CH2]C1=CC1CC#N + [CH2]O	74.8
C-C	[CH2]C#N + OCCC1=C[CH]1	85.6
C-H	N#CCC1C=C1[CH]CO + hydrogen atom, [H]	86.3
C-H	N#C[CH]C1C=C1CCO + hydrogen atom, [H]	89.6
C-H	N#CCC1C=C1C[CH]O + hydrogen atom, [H]	96.0
C-O	[CH2]CC1=CC1CC#N + hydroxyl radical, [OH]	97.0
C-H	N#CC[C]1C=C1CCO + hydrogen atom, [H]	99.4
C-C	N#CCC1[C]=C1 + [CH2]CO	105.2
O-H	N#CCC1C=C1CC[O] + hydrogen atom, [H]	106.6
C-H	N#CCC1[C]=C1CCO + hydrogen atom, [H]	108.8
C-C	[C]#N + [CH2]C1C=C1CCO	118.8